**Calculated enthalpies of isomers of C6H12N2O (gas phase, 298.15 K, machine-learned potential, ±0.19 kcal/mol)**

isomer           ΔH relative to the lowest isomer listed (kcal/mol)
CCC/C=N\CC(N)=O  2.4
CCC/C=N/CC(N)=O  0.0